Calculated acidities of Nc1ccc(C2C3CC32)cc1 (gas phase, 298.15 K, ±2 kJ/mol)

{"ion_formed": "[NH-]c1ccc(C2C3CC32)cc1", "atom": "N", "deprotonation_enthalpy_kj_per_mol": 1532.3}